Conformers, calculated (gas phase, atoms numbered as in the SMILES, hydrogens last, ±0.4 kJ/mol)

N[C@H]1CO[C@@H](C=O)C1:

conformer	shape	relative energy (kJ/mol)
1	H9-N1-C2-C3 66°; O4-C5-C6-O7 176°	0.0
2	H9-N1-C2-C3 68°; O4-C5-C6-O7 -155°	10.8
3	H9-N1-C2-C3 66°; O4-C5-C6-O7 -148°	10.8
4	H9-N1-C2-C3 -52°; O4-C5-C6-O7 -147°	11.0
5	H9-N1-C2-C3 72°; O4-C5-C6-O7 16°	11.5

17
N[C@H]1CO[C@@H](C=O)C1 conformer 1, 0.0 kJ/mol
N 0.585 -1.399 0.640
C 1.042 -0.030 0.427
C 1.180 0.214 -1.067
O -0.138 0.477 -1.551
C -1.003 0.725 -0.451
C -1.965 -0.436 -0.271
O -2.755 -0.488 0.639
C -0.104 0.915 0.767
H 1.287 -2.067 0.350
H 0.388 -1.569 1.618
H 1.962 0.227 0.959
H 1.821 1.077 -1.263
H 1.576 -0.652 -1.596
H -1.600 1.614 -0.667
H -1.908 -1.211 -1.052
H 0.252 1.942 0.826
H -0.619 0.661 1.691

17
N[C@H]1CO[C@@H](C=O)C1 conformer 2, 10.8 kJ/mol
N 0.565 0.016 1.883
C 0.780 0.729 0.629
C 1.502 -0.083 -0.440
O 0.499 -0.963 -0.936
C -0.709 -0.218 -1.031
C -1.849 -1.124 -0.635
O -2.985 -0.963 -1.004
C -0.560 0.986 -0.067
H 1.450 -0.154 2.344
H 0.166 -0.897 1.692
H 1.297 1.661 0.851
H 1.874 0.563 -1.244
H 2.318 -0.689 -0.055
H -0.876 0.118 -2.056
H -1.569 -1.947 0.048
H -1.370 1.053 0.657
H -0.533 1.912 -0.636

17
N[C@H]1CO[C@@H](C=O)C1 conformer 3, 10.8 kJ/mol
N 2.176 -0.351 -0.755
C 0.779 0.048 -0.828
C -0.150 -1.155 -0.867
O -1.406 -0.684 -0.386
C -1.210 0.501 0.381
C -1.791 0.308 1.759
O -2.279 1.197 2.411
C 0.302 0.722 0.451
H 2.454 -0.821 -1.607
H 2.769 0.464 -0.673
H 0.551 0.699 -1.681
H -0.305 -1.563 -1.865
H 0.248 -1.937 -0.214
H -1.721 1.337 -0.100
H -1.712 -0.726 2.145
H 0.559 1.775 0.529
H 0.736 0.187 1.300

17
N[C@H]1CO[C@@H](C=O)C1 conformer 4, 11.0 kJ/mol
N 2.025 0.966 -0.793
C 1.010 -0.050 -0.593
C 0.956 -0.725 0.775
O -0.364 -1.243 0.904
C -1.231 -0.591 -0.025
C -2.410 -0.018 0.719
O -3.521 0.062 0.258
C -0.404 0.511 -0.683
H 1.980 1.661 -0.057
H 2.951 0.563 -0.767
H 1.140 -0.811 -1.364
H 1.659 -1.549 0.886
H 1.152 0.017 1.558
H -1.593 -1.313 -0.758
H -2.168 0.356 1.732
H -0.455 1.433 -0.095
H -0.726 0.731 -1.696

c1ccc2c(c1)CCCCSC2:

conformer	shape	relative energy (kJ/mol)
1	differs in other angles	0.0
2	differs in other angles	11.8
3	differs in other angles	19.3
4	differs in other angles	21.1
5	differs in other angles	23.7

C[Si](C)(C)CSCC(F)F:

conformer	shape	relative energy (kJ/mol)
1	C1-Si2-C5-S6 -177°; Si2-C5-S6-C7 -173°; C5-S6-C7-C8 -79°; S6-C7-C8-F9 69°	0.0
2	C1-Si2-C5-S6 176°; Si2-C5-S6-C7 174°; C5-S6-C7-C8 77°; S6-C7-C8-F9 -173°	4.4
3	C1-Si2-C5-S6 -178°; Si2-C5-S6-C7 88°; C5-S6-C7-C8 83°; S6-C7-C8-F9 -70°	4.6
4	C1-Si2-C5-S6 73°; Si2-C5-S6-C7 -170°; C5-S6-C7-C8 87°; S6-C7-C8-F9 60°	7.4
5	C1-Si2-C5-S6 175°; Si2-C5-S6-C7 176°; C5-S6-C7-C8 -166°; S6-C7-C8-F9 -64°	8.1

CP(C)[C@H]1COC[C@H](O[C@H]2CCC[C@@H](OC(N)=O)CC2)C1:

conformer	shape	relative energy (kJ/mol)
1	C1-P2-C4-C5 62°; C7-C8-O9-C10 126°; C8-O9-C10-C11 71°; C13-C14-O15-C16 -156°; C14-O15-C16-N17 179°; P2 on C4 axial; O9 on C8 equatorial	0.0
2	C1-P2-C4-C5 71°; C7-C8-O9-C10 83°; C8-O9-C10-C11 85°; C13-C14-O15-C16 -161°; C14-O15-C16-N17 179°; P2 on C4 equatorial; O9 on C8 axial	9.1
3	C1-P2-C4-C5 72°; C7-C8-O9-C10 -60°; C8-O9-C10-C11 134°; C13-C14-O15-C16 -81°; C14-O15-C16-N17 -178°; P2 on C4 equatorial; O9 on C8 axial	10.7
4	C1-P2-C4-C5 -44°; C7-C8-O9-C10 81°; C8-O9-C10-C11 85°; C13-C14-O15-C16 -83°; C14-O15-C16-N17 -179°; P2 on C4 equatorial; O9 on C8 axial	13.6
5	C1-P2-C4-C5 -43°; C7-C8-O9-C10 82°; C8-O9-C10-C11 77°; C13-C14-O15-C16 -154°; C14-O15-C16-N17 -175°	15.9

c1cnc(CS[C@H]2C[C@@H]3CNCOC[C@@H]3N2)nc1:

conformer	shape	relative energy (kJ/mol)
1	N3-C4-C5-S6 -88°; C4-C5-S6-C7 75°; C5-S6-C7-C8 72°	0.0
2	N3-C4-C5-S6 92°; C4-C5-S6-C7 77°; C5-S6-C7-C8 73°	0.3
3	N3-C4-C5-S6 -82°; C4-C5-S6-C7 -65°; C5-S6-C7-C8 93°	0.5
4	N3-C4-C5-S6 -79°; C4-C5-S6-C7 -60°; C5-S6-C7-C8 86°	1.2

c1c[nH]c(O[C@H]2CNC[C@@H]3NCCC[C@H]32)n1:

conformer	shape	relative energy (kJ/mol)
1	N3-C4-O5-C6 174°; C4-O5-C6-C7 137°; O5 on C6 axial; N11 on C10 equatorial; C14 on C15 equatorial; C9 on C10 equatorial; C6 on C15 equatorial	0.0
2	N3-C4-O5-C6 -172°; C4-O5-C6-C7 75°; O5 on C6 axial; N11 on C10 equatorial; C14 on C15 equatorial; C9 on C10 equatorial; C6 on C15 equatorial	0.1
3	N3-C4-O5-C6 -101°; C4-O5-C6-C7 50°; O5 on C6 axial; N11 on C10 equatorial; C14 on C15 equatorial; C9 on C10 equatorial; C6 on C15 equatorial	6.6
4	N3-C4-O5-C6 -149°; C4-O5-C6-C7 -66°; O5 on C6 axial; N11 on C10 equatorial; C14 on C15 equatorial; C9 on C10 equatorial; C6 on C15 equatorial; hydrogen bond N8-H···N16 2.11 Å	16.7
5	N3-C4-O5-C6 -180°; C4-O5-C6-C7 82°	22.1